Calculated conformers (isolated molecules, atoms numbered as in the SMILES, hydrogens last, from a machine-learned potential, ±0.4 kJ/mol)

O=C(O)[C@H]1CCC[C@H](Cc2ccccc2)C1

conformer,shape,relative energy (kJ/mol)
1,O1-C2-O3-H17 0°; O1-C2-C4-C5 -130°; C7-C8-C9-C10 63°; C8-C9-C10-C11 -107°; C2 on C4 axial; C9 on C8 equatorial,0.0
2,O1-C2-O3-H17 0°; O1-C2-C4-C5 4°; C7-C8-C9-C10 173°; C8-C9-C10-C11 -73°; C2 on C4 axial; C9 on C8 equatorial,0.5
3,O1-C2-O3-H17 0°; O1-C2-C4-C5 8°; C7-C8-C9-C10 63°; C8-C9-C10-C11 74°; C2 on C4 axial; C9 on C8 equatorial,0.8
4,O1-C2-O3-H17 -1°; O1-C2-C4-C5 -16°; C7-C8-C9-C10 62°; C8-C9-C10-C11 74°; C2 on C4 equatorial; C9 on C8 axial,4.7
5,O1-C2-O3-H17 1°; O1-C2-C4-C5 -98°; C7-C8-C9-C10 177°; C8-C9-C10-C11 -72°; C2 on C4 equatorial; C9 on C8 axial,4.8

O=C(O)[C@H]1CCC[C@@H](Cc2ccccc2)C1

conformer,shape,relative energy (kJ/mol)
1,O1-C2-O3-H17 1°; O1-C2-C4-C5 -102°; C7-C8-C9-C10 -174°; C8-C9-C10-C11 -101°; C2 on C4 equatorial; C9 on C8 equatorial,0.0
2,O1-C2-O3-H17 -1°; O1-C2-C4-C5 -23°; C7-C8-C9-C10 -173°; C8-C9-C10-C11 74°; C2 on C4 equatorial; C9 on C8 equatorial,0.1
3,O1-C2-O3-H17 0°; O1-C2-C4-C5 -109°; C7-C8-C9-C10 -63°; C8-C9-C10-C11 -74°; C2 on C4 equatorial; C9 on C8 equatorial,0.2
4,O1-C2-O3-H17 0°; O1-C2-C4-C5 -16°; C7-C8-C9-C10 -63°; C8-C9-C10-C11 105°; C2 on C4 equatorial; C9 on C8 equatorial,0.3
5,O1-C2-O3-H17 0°; O1-C2-C4-C5 -11°; C7-C8-C9-C10 63°; C8-C9-C10-C11 -89°; C2 on C4 equatorial; C9 on C8 equatorial,3.1

O=C(O)[C@H]1CCC[C@H](O)C1

conformer,shape,relative energy (kJ/mol)
1,O1-C2-O3-H11 1°; O1-C2-C4-C5 -106°; C7-C8-O9-H20 60°; C2 on C4 equatorial; O9 on C8 axial,0.0
2,O1-C2-O3-H11 1°; O1-C2-C4-C5 -109°; C7-C8-O9-H20 177°; C2 on C4 equatorial; O9 on C8 axial,0.0
3,O1-C2-O3-H11 0°; O1-C2-C4-C5 -131°; C7-C8-O9-H20 173°; C2 on C4 axial; O9 on C8 equatorial,1.5
4,O1-C2-O3-H11 1°; O1-C2-C4-C5 10°; C7-C8-O9-H20 180°; C2 on C4 axial; O9 on C8 equatorial,2.7

O=C(O)[C@H]1CCC[C@@H](O)C1

conformer,shape,relative energy (kJ/mol)
1,O1-C2-O3-H11 1°; O1-C2-C4-C5 -104°; C7-C8-O9-H20 97°; C2 on C4 axial; O9 on C8 axial; hydrogen bond O9-H···O1 1.84 Å,0.0
2,O1-C2-O3-H11 1°; O1-C2-C4-C5 -148°; C7-C8-O9-H20 148°; C2 on C4 axial; O9 on C8 axial; hydrogen bond O9-H···O1 2.14 Å,0.6
3,O1-C2-O3-H11 0°; O1-C2-C4-C5 -10°; C7-C8-O9-H20 -180°; C2 on C4 equatorial; O9 on C8 equatorial,1.9
4,O1-C2-O3-H11 -1°; O1-C2-C4-C5 -14°; C7-C8-O9-H20 -56°; C2 on C4 equatorial; O9 on C8 equatorial,2.0
5,O1-C2-O3-H11 1°; O1-C2-C4-C5 -107°; C7-C8-O9-H20 -56°; C2 on C4 equatorial; O9 on C8 equatorial,2.7